# Electron affinities of radicals, calculated (gas phase, 298.15 K, from a machine-learned potential, ±0.5 kcal/mol)

radical: anion, electron affinity (kcal/mol)
- [CH2]S(=O)(=O)OCC(O)CCl: [CH2-]S(=O)(=O)OCC(O)CCl, 67.9
- CS(=O)(=O)OCC([O])CCl: CS(=O)(=O)OCC([O-])CCl, 77.0